Distorted molecules, computed positions (bohr), displacements from the relaxed shape (bohr), forces (hartree/bohr, ±0.00018) and work on the way back, half of force times distance (hartree). Atoms in the order of the SMILES, hydrogens last

# COCC(O)(O)OC(F)(F)F

atom  x (bohr)  y (bohr)  z (bohr)  dx (bohr)  dy (bohr)  dz (bohr)  Fx (hartree/bohr)  Fy (hartree/bohr)  Fz (hartree/bohr)  work (hartree)
C1    -4.664    -2.524    -1.096    -0.039     0.021      0.165      0.0250             -0.0353            0.0059             0.0004
O2    -2.538    -1.089    0.164     0.162      -0.006     0.294      -0.0913            -0.0218            -0.0165            0.0098
C3    -0.342    -1.916    -0.800    -0.059     -0.028     0.073      0.0606             0.0516             -0.0606            0.0047
C4    1.652     -0.110    0.267     0.054      0.128      -0.250     0.0150             -0.1169            0.1114             0.0210
O5    4.159     -1.146    0.296     0.220      0.153      0.013      -0.3587            -0.3550            -0.3931            0.0692
O6    1.052     -0.096    3.131     0.049      -0.152     0.105      -0.0457            0.0190             -0.0409            0.0047
O7    1.480     2.030     -0.837    -0.015     -0.144     -0.040     -0.0025            0.1199             0.0082             0.0088
C8    2.312     4.275     0.567     -0.099     0.042      0.210      0.0985             -0.0557            -0.0646            0.0128
F9    4.714     3.830     1.716     0.114      0.030      0.151      -0.0478            -0.0030            -0.0098            0.0035
F10   2.897     5.815     -1.292    0.069      -0.166     0.091      -0.0118            0.0145             -0.0019            0.0017
F11   0.876     5.257     2.125     0.053      0.049      0.075      -0.0419            0.0111             0.0333             -0.0004
H12   -4.652    -2.299    -3.169    -0.072     0.055      0.146      0.0070             0.0045             0.0109             -0.0007
H13   -4.534    -4.661    -0.675    -0.110     -0.121     0.090      0.0121             0.0314             -0.0067            0.0029
H14   -6.553    -2.190    -0.436    -0.136     -0.347     0.116      -0.0007            0.0241             0.0126             0.0034
H15   -0.073    -1.581    -2.906    -0.071     0.109      0.002      -0.0155            -0.0057            0.0149             -0.0003
H16   0.151     -3.770    -0.508    0.091      0.076      -0.197     0.0079             -0.0462            0.0180             0.0032
H17   4.859     -0.341    1.129     -0.220     0.062      -0.252     0.3289             0.3653             0.3825             0.0730
H18   -0.925    -0.030    3.202     -0.121     -0.312     0.081      0.0607             -0.0018            -0.0035            0.0035

Sum of the work: 0.2212 hartree. Energy above the relaxed shape: 0.1896 hartree

# O=C=C(Cc1ccc(C(F)(F)F)cc1)C1CCC1

atom  x (bohr)  y (bohr)  z (bohr)  dx (bohr)  dy (bohr)  dz (bohr)  Fx (hartree/bohr)  Fy (hartree/bohr)  Fz (hartree/bohr)  work (hartree)
O1    -2.562    -6.295    4.838     -0.056     -0.023     0.047      -0.0040            -0.0191            0.0140             -0.0007
C2    -2.692    -4.325    3.904     -0.107     0.057      0.248      0.0057             0.0041             -0.0130            0.0018
C3    -2.772    -2.196    2.680     -0.089     0.054      0.296      -0.0235            -0.0614            -0.1080            0.0166
C4    -1.843    0.111     3.481     0.124      -0.091     -0.183     -0.0917            0.0561             0.1542             0.0223
C5    0.177     1.397     2.390     -0.036     -0.089     0.047      0.0747             0.0303             -0.0730            0.0044
C6    -0.182    3.584     0.889     -0.042     -0.166     -0.161     0.0700             -0.0487            0.0339             0.0002
C7    1.695     4.904     -0.278    -0.152     0.011      -0.049     0.0842             -0.0333            -0.0107            0.0063
C8    4.179     3.813     -0.312    -0.040     0.046      -0.102     0.0025             -0.0380            0.0391             0.0029
C9    6.368     5.280     -1.554    0.000      0.224      -0.024     -0.0398            -0.2026            -0.0418            0.0222
F10   7.136     6.942     -0.306    -0.156     -0.034     -0.149     0.0834             0.1371             0.1240             0.0181
F11   5.930     6.109     -3.707    0.277      0.074      0.043      -0.0412            0.0368             -0.0986            0.0065
F12   8.327     3.426     -2.160    0.035      -0.059     -0.175     -0.0129            0.0209             0.0266             0.0032
C13   4.778     1.359     1.215     0.171      -0.153     0.129      -0.0349            0.0628             -0.0582            0.0115
C14   2.623     0.223     2.268     0.018      -0.159     -0.078     0.0108             -0.0035            0.0199             0.0004
C15   -3.587    -2.307    -0.367    -0.115     -0.056     -0.029     0.0539             0.0354             0.0234             0.0044
C16   -4.403    -4.677    -1.547    0.082      0.014      0.025      -0.0185            0.0272             -0.0557            0.0013
C17   -3.445    -3.685    -4.326    -0.237     0.166      -0.269     0.2169             -0.1600            0.1832             0.0636
C18   -1.500    -2.276    -2.678    -0.043     -0.135     -0.207     0.0249             0.0950             0.0450             0.0116
H19   -1.456    -0.317    5.905     0.025      -0.177     0.269      -0.0054            0.0214             -0.0641            0.0106
H20   -3.813    1.458     3.609     -0.214     -0.009     -0.043     0.0566             -0.0227            -0.0031            0.0059
H21   -1.747    4.517     0.801     0.243      -0.106     -0.230     -0.1083            0.0413             0.0035             0.0157
H22   1.500     6.659     -1.260    -0.056     0.016      -0.018     -0.0111            0.0058             -0.0035            -0.0004
H23   6.735     0.633     0.956     0.280      -0.012     -0.137     -0.0231            0.0009             0.0101             0.0039
H24   2.812     -1.623    3.272     -0.081     -0.230     -0.050     0.0002             0.0166             -0.0088            0.0017
H25   -4.730    -0.630    -0.810    0.106      0.094      -0.184     -0.0084            -0.0092            0.0102             0.0018
H26   -3.630    -6.292    -0.729    -0.087     0.061      0.066      0.0149             -0.0290            0.0024             0.0015
H27   -6.318    -4.654    -1.737    0.199      0.347      -0.183     -0.0593            -0.0214            0.0087             0.0104
H28   -2.333    -5.062    -5.379    0.004      0.237      -0.156     -0.0119            -0.0052            -0.0065            0.0001
H29   -4.562    -2.897    -5.288    -0.066     -0.160     -0.077     -0.1638            0.1249             -0.1293            -0.0004
H30   0.208     -3.069    -1.718    -0.034     0.079      0.171      -0.0146            -0.0185            -0.0266            0.0028
H31   -0.653    -0.203    -3.164    0.281      0.093      0.050      -0.0263            -0.0440            0.0026             0.0057

Sum of the work: 0.2560 hartree. Energy above the relaxed shape: 0.2531 hartree

# CO/C(C)=N\CC(C)=O

atom  x (bohr)  y (bohr)  z (bohr)  dx (bohr)  dy (bohr)  dz (bohr)  Fx (hartree/bohr)  Fy (hartree/bohr)  Fz (hartree/bohr)  work (hartree)
C1    3.435     -2.758    -0.895    0.000      0.000      0.000      -0.0001            -0.0003            0.0001             0.0000
O2    1.725     -1.560    0.798     0.000      0.000      0.000      0.0007             -0.0004            -0.0004            0.0000
C3    1.974     0.976     1.148     0.000      0.000      0.000      -0.0009            0.0034             0.0010             0.0000
C4    4.563     2.095     0.998     0.000      0.000      0.000      -0.0023            0.0458             0.0147             0.0000
N5    0.077     2.330     1.702     0.000      0.000      0.000      -0.0002            -0.0006            -0.0001            0.0000
C6    -2.352    1.095     1.598     0.000      0.000      0.000      -0.0004            -0.0002            0.0003             0.0000
C7    -3.172    0.417     -1.076    0.000      0.000      0.000      -0.0003            0.0000             -0.0001            0.0000
C8    -5.855    -0.511    -1.321    0.000      0.000      0.000      -0.0001            0.0006             0.0001             0.0000
O9    -1.780    0.592     -2.878    0.000      0.000      0.000      0.0002             -0.0001            -0.0003            0.0000
H10   3.239     -1.963    -2.784    0.000      0.000      0.000      0.0000             0.0001             0.0000             0.0000
H11   2.899     -4.737    -0.929    0.000      0.000      0.000      0.0000             0.0002             0.0000             0.0000
H12   5.383     -2.597    -0.253    0.000      0.000      0.000      0.0001             0.0001             0.0000             0.0000
H13   4.442     4.245     1.661     -0.011     0.195      0.061      0.0027             -0.0512            -0.0159            0.0055
H14   5.878     1.067     2.204     0.000      0.000      0.000      0.0001             0.0015             0.0006             0.0000
H15   5.279     2.027     -0.930    0.000      0.000      0.000      0.0001             0.0016             0.0000             0.0000
H16   -3.779    2.352     2.394     0.000      0.000      0.000      0.0001             -0.0001            0.0000             0.0000
H17   -2.416    -0.661    2.693     0.000      0.000      0.000      0.0000             0.0001             -0.0001            0.0000
H18   -6.256    -0.967    -3.279    0.000      0.000      0.000      0.0000             -0.0001            -0.0003            0.0000
H19   -6.130    -2.180    -0.145    0.000      0.000      0.000      -0.0001            -0.0003            0.0004             0.0000
H20   -7.168    0.931     -0.656    0.000      0.000      0.000      0.0002             -0.0002            -0.0001            0.0000

Sum of the work: 0.0055 hartree. Energy above the relaxed shape: 0.0061 hartree

# CC(=O)O[C@H]1CC[C@@H](S(C)(=O)=O)C1=O

atom  x (bohr)  y (bohr)  z (bohr)  dx (bohr)  dy (bohr)  dz (bohr)  Fx (hartree/bohr)  Fy (hartree/bohr)  Fz (hartree/bohr)  work (hartree)
C1    0.491     7.380     2.694     0.001      -0.004     -0.001     0.0218             -0.0057            0.0116             0.0000
C2    -0.574    5.672     0.726     -0.010     -0.014     0.029      0.0028             -0.0024            -0.0064            0.0001
O3    -2.547    6.040     -0.350    -0.025     0.061      0.064      0.0112             -0.0101            0.0014             0.0004
O4    1.037     3.655     0.266     0.016      -0.056     -0.004     -0.0089            0.0260             0.0115             0.0008
C5    0.142     1.873     -1.425    0.027      0.023      -0.011     -0.0187            -0.0178            0.0035             0.0005
C6    2.132     0.480     -2.781    -0.071     0.073      -0.037     0.0382             -0.0304            0.0113             0.0027
C7    0.864     -2.017    -3.633    0.018      -0.012     -0.012     -0.0156            0.0202             0.0174             0.0004
C8    -0.965    -2.660    -1.365    -0.015     0.027      0.070      0.0159             -0.0326            -0.0293            0.0016
S9    0.549     -5.059    0.585     -0.013     -0.065     0.045      -0.0107            0.0219             -0.0268            0.0012
C10   -1.637    -5.632    2.920     0.017      -0.013     -0.021     -0.0003            0.0105             0.0279             0.0004
O11   0.859     -7.241    -0.949    -0.004     -0.010     0.004      -0.0020            -0.0134            -0.0050            -0.0001
O12   2.704     -3.847    1.592     -0.035     -0.037     -0.048     0.0243             0.0086             0.0171             0.0010
C13   -1.312    -0.252    -0.047    0.038      -0.054     -0.029     -0.0049            0.0367             0.0170             0.0013
O14   -2.459    0.134     1.887     0.083      0.041      -0.007     -0.0014            -0.0057            0.0005             0.0002
H15   0.473     6.383     4.534     0.009      0.000      0.042      0.0001             0.0056             -0.0099            0.0002
H16   -0.652    9.054     2.803     0.004      -0.022     -0.019     -0.0041            0.0050             0.0009             0.0001
H17   2.495     7.906     2.297     0.053      0.050      0.032      -0.0164            -0.0065            0.0012             0.0006
H18   -1.154    2.716     -2.739    0.028      0.009      0.037      -0.0107            0.0072             -0.0075            0.0003
H19   3.622     -0.075    -1.383    -0.057     -0.012     0.006      -0.0101            0.0067             -0.0097            -0.0002
H20   3.071     1.529     -4.250    0.049      0.065      0.052      -0.0011            0.0024             -0.0080            0.0002
H21   2.143     -3.516    -4.056    0.000      0.021      0.003      0.0102             -0.0090            -0.0011            0.0001
H22   -0.284    -1.662    -5.279    -0.010     -0.033     0.027      -0.0049            -0.0012            -0.0065            0.0000
H23   -2.688    -3.527    -2.075    0.049      -0.009     -0.045     -0.0042            0.0025             0.0039             0.0002
H24   -0.693    -6.956    4.216     0.035      0.010      0.028      -0.0067            0.0041             -0.0035            0.0001
H25   -3.269    -6.442    2.050     0.059      0.014      -0.046     -0.0102            -0.0077            -0.0028            0.0003
H26   -2.141    -3.826    3.887     -0.045     0.048      -0.035     0.0064             -0.0151            -0.0084            0.0004

Sum of the work: 0.0126 hartree. Energy above the relaxed shape: 0.0126 hartree